Computed acidities (isolated molecules, 298.15 K, ±2 kJ/mol)

**COC(O)(CCl)CP(C)C**

| ion formed | atom | deprotonation enthalpy (kJ/mol) |
| --- | --- | --- |
| COC([O-])(CCl)CP(C)C | O | 1464.6 |

**CC(=O)OC1CC(C(=O)O)CO1**

| ion formed | atom | deprotonation enthalpy (kJ/mol) |
| --- | --- | --- |
| CC(=O)OC1CC(C(=O)[O-])CO1 | O | 1400.7 |
| CC(=O)OC1C[C-](C(=O)O)CO1 | C | 1501.1 |
| [CH2-]C(=O)OC1CC(C(=O)O)CO1 | C | 1510.2 |

**C=Cc1cc2cccc(C(F)(F)F)c2[nH]1**

| ion formed | atom | deprotonation enthalpy (kJ/mol) |
| --- | --- | --- |
| C=Cc1cc2cccc(C(F)(F)F)c2[n-]1 | N | 1429.5 |

**C#Cc1cccc(NC(C)=O)c1C(C)=O**

| ion formed | atom | deprotonation enthalpy (kJ/mol) |
| --- | --- | --- |
| C#Cc1cccc([N-]C(C)=O)c1C(C)=O | N | 1431.4 |
| C#Cc1cccc(NC(C)=O)c1C([CH2-])=O | C | 1448.7 |
| [C-]#Cc1cccc(NC(C)=O)c1C(C)=O | C | 1500.9 |
| C#Cc1cccc(NC([CH2-])=O)c1C(C)=O | C | 1518.1 |

**O=CC(O)(O)C[SiH3]**

| ion formed | atom | deprotonation enthalpy (kJ/mol) |
| --- | --- | --- |
| O=CC([O-])(O)C[SiH3] | O | 1462.0 |